Bonds broken and formed, computed (isolated molecules, 298.15 K, bond dissociation enthalpies in kcal/mol, machine-learned potential, ±0.5 kcal/mol):

CC(C)Oc1ccccc1 + hydrogen peroxide, OO → water, O + CC(C)(O)Oc1ccccc1
Broken: H-C in CC(C)Oc1ccccc1 95.5, O-O in hydrogen peroxide, OO 50.1
Formed: H-O in water, O 118.6, C-O in CC(C)(O)Oc1ccccc1 98.8
ΔH = 145.6 - 217.4 = -71.8 kcal/mol